**Bond dissociation enthalpies (calculated, isolated molecules, 298.15 K, ±2 kJ/mol)**

NC(=O)c1ccc2ccoc2c1

bond: radicals formed | bond dissociation enthalpy (kJ/mol)
- C-H: NC(=O)c1ccc2[c]coc2c1 + [H] (hydrogen atom) | 503.6
- C-H: NC(=O)c1ccc2c[c]oc2c1 + [H] (hydrogen atom) | 500.2
- C-H: NC(=O)c1c[c]c2ccoc2c1 + [H] (hydrogen atom) | 475.3
- C-H: NC(=O)c1[c]c2occc2cc1 + [H] (hydrogen atom) | 474.1
- C-H: NC(=O)c1[c]cc2ccoc2c1 + [H] (hydrogen atom) | 465.7
- N-H: [NH]C(=O)c1ccc2ccoc2c1 + [H] (hydrogen atom) | 460.5
- C-C: N[C]=O + [c]1ccc2ccoc2c1 | 422.9
- C-N: [NH2] (amino radical) + O=[C]c1ccc2ccoc2c1 | 408.4

NCc1cc2ccc(-c3ccccc3)cc2o1

- C-H: NCc1[c]c2ccc(-c3ccccc3)cc2o1 + [H] (hydrogen atom) | 502.1
- C-C: NCc1cc2cc[c]cc2o1 + [c]1ccccc1 (phenyl radical) | 495.0
- C-H: NCc1cc2ccc(-c3ccccc3)[c]c2o1 + [H] (hydrogen atom) | 480.6
- C-H: NCc1cc2[c]cc(-c3ccccc3)cc2o1 + [H] (hydrogen atom) | 474.1
- C-H: NCc1cc2c[c]c(-c3ccccc3)cc2o1 + [H] (hydrogen atom) | 472.6
- C-H: NCc1cc2ccc(-c3cc[c]cc3)cc2o1 + [H] (hydrogen atom) | 472.6
- C-H: NCc1cc2ccc(-c3c[c]ccc3)cc2o1 + [H] (hydrogen atom) | 470.8
- C-H: NCc1cc2ccc(-c3[c]cccc3)cc2o1 + [H] (hydrogen atom) | 470.3
- C-C: [CH2]N + [c]1cc2ccc(-c3ccccc3)cc2o1 | 439.7
- N-H: [NH]Cc1cc2ccc(-c3ccccc3)cc2o1 + [H] (hydrogen atom) | 422.4
- C-H: N[CH]c1cc2ccc(-c3ccccc3)cc2o1 + [H] (hydrogen atom) | 332.4
- C-N: [NH2] (amino radical) + [CH2]c1cc2ccc(-c3ccccc3)cc2o1 | 291.0

NCc1cc2ccc(C(=O)O)cc2o1

- C-H: NCc1[c]c2ccc(C(=O)O)cc2o1 + [H] (hydrogen atom) | 503.3
- C-H: NCc1cc2ccc(C(=O)O)[c]c2o1 + [H] (hydrogen atom) | 485.8
- C-H: NCc1cc2c[c]c(C(=O)O)cc2o1 + [H] (hydrogen atom) | 478.3
- C-H: NCc1cc2[c]cc(C(=O)O)cc2o1 + [H] (hydrogen atom) | 476.0
- C-O: NCc1cc2ccc([C]=O)cc2o1 + [OH] (hydroxyl radical) | 457.6
- O-H: NCc1cc2ccc(C([O])=O)cc2o1 + [H] (hydrogen atom) | 457.4
- C-C: NCc1cc2cc[c]cc2o1 + O=[C]O | 450.9
- C-C: [CH2]N + O=C(O)c1ccc2c[c]oc2c1 | 440.6
- N-H: [NH]Cc1cc2ccc(C(=O)O)cc2o1 + [H] (hydrogen atom) | 424.8
- C-H: N[CH]c1cc2ccc(C(=O)O)cc2o1 + [H] (hydrogen atom) | 322.1
- C-N: [NH2] (amino radical) + [CH2]c1cc2ccc(C(=O)O)cc2o1 | 292.7